# Calculated bond dissociation enthalpies (isolated molecules, 298.15 K, some bonds left out, machine-learned potential, ±2 kJ/mol)

## COC(=O)C(N)C(=O)NC[N+](=O)[O-]

bond: radicals formed; bond dissociation enthalpy (kJ/mol)
C-N: [CH2]NC(=O)C(N)C(=O)OC + O=[N+][O-]; 229
C-H: COC(=O)[C](N)C(=O)NC[N+](=O)[O-] + [H]; 296
C-C: COC(=O)[CH]N + O=[C]NC[N+](=O)[O-]; 300
C-C: CO[C]=O + N[CH]C(=O)NC[N+](=O)[O-]; 310
C-N: COC(=O)[CH]C(=O)NC[N+](=O)[O-] + [NH2]; 330
C-H: COC(=O)C(N)C(=O)N[CH][N+](=O)[O-] + [H]; 373
C-O: [CH3] + NC(C([O])=O)C(=O)NC[N+](=O)[O-]; 374
C-N: COC(=O)C(N)[C]=O + [NH]C[N+](=O)[O-]; 413
C-N: COC(=O)C(N)C([NH])=O + [CH2][N+](=O)[O-]; 419
C-H: [CH2]OC(=O)C(N)C(=O)NC[N+](=O)[O-] + [H]; 420
C-O: C[O] + NC([C]=O)C(=O)NC[N+](=O)[O-]; 426
N-H: COC(=O)C([NH])C(=O)NC[N+](=O)[O-] + [H]; 434
N-H: COC(=O)C(N)C(=O)[N]C[N+](=O)[O-] + [H]; 477

## C#CCCBc1ccccc1

C-C: C#C[CH2] + [CH2]Bc1ccccc1; 292
C-H: C#C[CH]CBc1ccccc1 + [H]; 362
C-H: C#CC[CH]Bc1ccccc1 + [H]; 379
C-B: C#CC[CH2] + [BH]c1ccccc1; 432
B-H: C#CCC[B]c1ccccc1 + [H]; 437
C-H: C#CCCBc1[c]cccc1 + [H]; 466
C-H: C#CCCBc1cc[c]cc1 + [H]; 470
C-H: C#CCCBc1c[c]ccc1 + [H]; 470
C-B: [BH]CCC#C + [c]1ccccc1; 496
C-H: [C]#CCCBc1ccccc1 + [H]; 557

## C#Cc1ccc(S(C)(=O)=O)cc1C(C)=O

C-S: C#Cc1ccc([S](=O)=O)cc1C(C)=O + [CH3]; 302
C-S: C#Cc1cc[c]cc1C(C)=O + C[S](=O)=O; 343
C-C: C#Cc1ccc(S(C)(=O)=O)cc1[C]=O + [CH3]; 353
C-H: C#Cc1ccc(S(C)(=O)=O)cc1C([CH2])=O + [H]; 398
C-C: C#Cc1[c]cc(S(C)(=O)=O)cc1 + C[C]=O; 400
C-H: C#Cc1ccc(S([CH2])(=O)=O)cc1C(C)=O + [H]; 437
C-H: C#Cc1[c]cc(S(C)(=O)=O)cc1C(C)=O + [H]; 478
C-H: C#Cc1c[c]c(S(C)(=O)=O)cc1C(C)=O + [H]; 482
C-H: C#Cc1ccc(S(C)(=O)=O)[c]c1C(C)=O + [H]; 485
C-H: [C]#Cc1ccc(S(C)(=O)=O)cc1C(C)=O + [H]; 553
C-C: [C]#C + CC(=O)c1[c]ccc(S(C)(=O)=O)c1; 569

## CS(=O)(=O)c1ncc(C(=O)O)cn1

C-S: C[S](=O)=O + O=C(O)c1cn[c]nc1; 306
C-S: [CH3] + O=C(O)c1cnc([S](=O)=O)nc1; 312
C-H: [CH2]S(=O)(=O)c1ncc(C(=O)O)cn1 + [H]; 440
C-C: CS(=O)(=O)c1nc[c]cn1 + O=[C]O; 446
C-H: CS(=O)(=O)c1n[c]c(C(=O)O)cn1 + [H]; 456
C-O: CS(=O)(=O)c1ncc([C]=O)cn1 + [OH]; 464
O-H: CS(=O)(=O)c1ncc(C([O])=O)cn1 + [H]; 470

## N#Cc1cc(Cc2ccccc2)[nH]n1

C-H: N#Cc1cc([CH]c2ccccc2)[nH]n1 + [H]; 348
C-C: [CH2]c1cc(C#N)n[nH]1 + [c]1ccccc1; 385
C-C: N#Cc1c[c][nH]n1 + [CH2]c1ccccc1; 421
N-H: N#CC1=N[N]C(Cc2ccccc2)=C1 + [H]; 448
C-H: N#Cc1cc(Cc2[c]cccc2)[nH]n1 + [H]; 472
C-H: N#Cc1cc(Cc2c[c]ccc2)[nH]n1 + [H]; 473
C-H: N#Cc1cc(Cc2cc[c]cc2)[nH]n1 + [H]; 474
C-H: N#Cc1[c]c(Cc2ccccc2)[nH]n1 + [H]; 510
C-C: [C]#N + [c]1cc(Cc2ccccc2)[nH]n1; 575

## C#CCC(=O)Nc1cccc(F)c1

C-C: C#C[CH2] + O=[C]Nc1cccc(F)c1; 324
C-H: C#C[CH]C(=O)Nc1cccc(F)c1 + [H]; 362
C-N: C#CC[C]=O + [NH]c1cccc(F)c1; 365
N-H: C#CCC(=O)[N]c1cccc(F)c1 + [H]; 416
C-N: C#CCC([NH])=O + Fc1c[c]ccc1; 474
C-H: C#CCC(=O)Nc1c[c]cc(F)c1 + [H]; 474
C-H: C#CCC(=O)Nc1[c]ccc(F)c1 + [H]; 478
C-H: C#CCC(=O)Nc1cc[c]c(F)c1 + [H]; 485
C-H: C#CCC(=O)Nc1[c]c(F)ccc1 + [H]; 487
C-C: [C]#C + [CH2]C(=O)Nc1cccc(F)c1; 510
C-F: C#CCC(=O)Nc1c[c]ccc1 + [F]; 529
C-H: [C]#CCC(=O)Nc1cccc(F)c1 + [H]; 559

## O=C1CC(Cl)CCN1C(F)(F)F

C-Cl: O=C1C[CH]CCN1C(F)(F)F + [Cl]; 354
C-H: O=C1[CH]C(Cl)CCN1C(F)(F)F + [H]; 393
C-H: O=C1CC(Cl)C[CH]N1C(F)(F)F + [H]; 394
C-H: O=C1C[C](Cl)CCN1C(F)(F)F + [H]; 406
C-N: O=C1CC(Cl)CC[N]1 + F[C](F)F; 414
C-H: O=C1CC(Cl)[CH]CN1C(F)(F)F + [H]; 416
C-F: O=C1CC(Cl)CCN1[C](F)F + [F]; 520

## CC(C)(C[N+](=O)[O-])c1ccccc1

C-N: [CH2]C(C)(C)c1ccccc1 + O=[N+][O-]; 259
C-C: [CH3] + C[C](C[N+](=O)[O-])c1ccccc1; 317
C-C: C[C](C)c1ccccc1 + [CH2][N+](=O)[O-]; 319
C-C: C[C](C)C[N+](=O)[O-] + [c]1ccccc1; 404
C-H: CC(C)([CH][N+](=O)[O-])c1ccccc1 + [H]; 409
C-H: [CH2]C(C)(C[N+](=O)[O-])c1ccccc1 + [H]; 429
C-H: CC(C)(C[N+](=O)[O-])c1[c]cccc1 + [H]; 466
C-H: CC(C)(C[N+](=O)[O-])c1c[c]ccc1 + [H]; 471
C-H: CC(C)(C[N+](=O)[O-])c1cc[c]cc1 + [H]; 474